Isomers of C7H14NO2P (computed, isolated molecules, 298.15 K, ±0.02 eV)

isomer	ΔH relative to the lowest isomer listed (eV)
CP(C)CN(C=O)C[C@@H]1CO1	0.000
CP(C)[C@@H]1CC[C@@H]([N+](=O)[O-])C1	1.163